## Effects of one substituent, calculated (gas phase, 298.15 K, ±2 kJ/mol)

### Bond dissociation enthalpy

substituent	molecule	product	bond dissociation enthalpy (kJ/mol)
phenyl	O=[N+]([O-])CCCCc1ccccc1	[CH2]CC[N+](=O)[O-] + [CH2]c1ccccc1	327.2
formyl	O=CCCCC[N+](=O)[O-]	[CH2]C=O + [CH2]CC[N+](=O)[O-]	349.7
carboxy	O=C(O)CCCC[N+](=O)[O-]	[CH2]C(=O)O + [CH2]CC[N+](=O)[O-]	363.9
methyl	CCCCC[N+](=O)[O-]	[CH2]C + [CH2]CC[N+](=O)[O-]	373.4
chloro	O=[N+]([O-])CCCCCl	[CH2]CC[N+](=O)[O-] + [CH2]Cl	374.2
tert-butyl	CC(C)(C)CCCC[N+](=O)[O-]	[CH2]C(C)(C)C + [CH2]CC[N+](=O)[O-]	374.9
hydroxymethyl	O=[N+]([O-])CCCCCO	[CH2]CC[N+](=O)[O-] + [CH2]CO	376.7
H	CCCC[N+](=O)[O-]	[CH3] + [CH2]CC[N+](=O)[O-]	377.2
bromo	O=[N+]([O-])CCCCBr	[CH2]CC[N+](=O)[O-] + [CH2]Br	379.3
acetoxy	CC(=O)OCCCC[N+](=O)[O-]	[CH2]OC(C)=O + [CH2]CC[N+](=O)[O-]	379.9
fluoro	O=[N+]([O-])CCCCF	[CH2]CC[N+](=O)[O-] + [CH2]F	386.8
trifluoromethyl	O=[N+]([O-])CCCCC(F)(F)F	[CH2]CC[N+](=O)[O-] + [CH2]C(F)(F)F	388.0

substituent	molecule	product	bond dissociation enthalpy (kJ/mol)
4-methylphenyl	Cc1ccc(CC(=O)C(=O)CCl)cc1	Cc1ccc([CH]C(=O)C(=O)CCl)cc1 + [H]	342.1
4-pyridyl	O=C(CCl)C(=O)Cc1ccncc1	O=C([CH]c1ccncc1)C(=O)CCl + [H]	351.6
cyano	N#CCC(=O)C(=O)CCl	N#C[CH]C(=O)C(=O)CCl + [H]	371.9
acetyl	CC(=O)CC(=O)C(=O)CCl	CC(=O)[CH]C(=O)C(=O)CCl + [H]	388.6
difluoromethyl	O=C(CCl)C(=O)CC(F)F	O=C([CH]C(F)F)C(=O)CCl + [H]	397.6
H	CC(=O)C(=O)CCl	[CH2]C(=O)C(=O)CCl + [H]	398.0

### Deprotonation enthalpy

substituent	molecule	product	deprotonation enthalpy (kJ/mol)
formyl	NC(C=O)C(=O)NCC=O	N[C-](C=O)C(=O)NCC=O	1398.5
acetyl	CC(=O)C(N)C(=O)NCC=O	CC(=O)[C-](N)C(=O)NCC=O	1426.4
ethynyl	C#CC(N)C(=O)NCC=O	C#C[C-](N)C(=O)NCC=O	1469.1
dimethylphosphino	CP(C)C(N)C(=O)NCC=O	CP(C)[C-](N)C(=O)NCC=O	1499.3
acetamido	CC(=O)NC(N)C(=O)NCC=O	CC(=O)N[C-](N)C(=O)NCC=O	1510.8
methylthio	CSC(N)C(=O)NCC=O	CS[C-](N)C(=O)NCC=O	1511.1
cyclopropyl	NC(C(=O)NCC=O)C1CC1	N[C-](C(=O)NCC=O)C1CC1	1538.9
aminomethyl	NCC(N)C(=O)NCC=O	NC[C-](N)C(=O)NCC=O	1540.3
tert-butyl	CC(C)(C)C(N)C(=O)NCC=O	CC(C)(C)[C-](N)C(=O)NCC=O	1543.0
methoxy	COC(N)C(=O)NCC=O	CO[C-](N)C(=O)NCC=O	1549.9
amino	NC(N)C(=O)NCC=O	N[C-](N)C(=O)NCC=O	1550.5
hydroxy	NC(O)C(=O)NCC=O	N[C-](O)C(=O)NCC=O	1551.4